Effects of one substituent, computed (isolated molecules, 298.15 K, ±2 kJ/mol):

Bond dissociation enthalpy

substituent: molecule; product; bond dissociation enthalpy (kJ/mol)
- tert-butyl: CC(C)(C)C(N)C(=O)NC[N+](=O)[O-]; CC(C)(C)C([NH])C(=O)NC[N+](=O)[O-] + [H]; 419.9
- ethyl: CCC(N)C(=O)NC[N+](=O)[O-]; CCC([NH])C(=O)NC[N+](=O)[O-] + [H]; 420.5
- H: NCC(=O)NC[N+](=O)[O-]; [NH]CC(=O)NC[N+](=O)[O-] + [H]; 420.7
- phenyl: NC(C(=O)NC[N+](=O)[O-])c1ccccc1; [NH]C(C(=O)NC[N+](=O)[O-])c1ccccc1 + [H]; 422.7
- methylthio: CSC(N)C(=O)NC[N+](=O)[O-]; CSC([NH])C(=O)NC[N+](=O)[O-] + [H]; 423.0
- isopropyl: CC(C)C(N)C(=O)NC[N+](=O)[O-]; CC(C)C([NH])C(=O)NC[N+](=O)[O-] + [H]; 423.5
- vinyl: C=CC(N)C(=O)NC[N+](=O)[O-]; C=CC([NH])C(=O)NC[N+](=O)[O-] + [H]; 425.6
- carbamoyl: NC(=O)C(N)C(=O)NC[N+](=O)[O-]; [NH]C(C(N)=O)C(=O)NC[N+](=O)[O-] + [H]; 425.8
- ethynyl: C#CC(N)C(=O)NC[N+](=O)[O-]; C#CC([NH])C(=O)NC[N+](=O)[O-] + [H]; 427.5
- hydroxymethyl: NC(CO)C(=O)NC[N+](=O)[O-]; [NH]C(CO)C(=O)NC[N+](=O)[O-] + [H]; 427.9
- carboxy: NC(C(=O)O)C(=O)NC[N+](=O)[O-]; [NH]C(C(=O)O)C(=O)NC[N+](=O)[O-] + [H]; 428.2
- formyl: NC(C=O)C(=O)NC[N+](=O)[O-]; [NH]C(C=O)C(=O)NC[N+](=O)[O-] + [H]; 429.6
- fluoro: NC(F)C(=O)NC[N+](=O)[O-]; [NH]C(F)C(=O)NC[N+](=O)[O-] + [H]; 429.8
- aminomethyl: NCC(N)C(=O)NC[N+](=O)[O-]; [NH]C(CN)C(=O)NC[N+](=O)[O-] + [H]; 431.7
- hydroxy: NC(O)C(=O)NC[N+](=O)[O-]; [NH]C(O)C(=O)NC[N+](=O)[O-] + [H]; 432.8
- methoxycarbonyl: COC(=O)C(N)C(=O)NC[N+](=O)[O-]; COC(=O)C([NH])C(=O)NC[N+](=O)[O-] + [H]; 433.9
- acetoxy: CC(=O)OC(N)C(=O)NC[N+](=O)[O-]; CC(=O)OC([NH])C(=O)NC[N+](=O)[O-] + [H]; 434.5
- trifluoromethyl: NC(C(=O)NC[N+](=O)[O-])C(F)(F)F; [NH]C(C(=O)NC[N+](=O)[O-])C(F)(F)F + [H]; 434.8
- chloro: NC(Cl)C(=O)NC[N+](=O)[O-]; [NH]C(Cl)C(=O)NC[N+](=O)[O-] + [H]; 436.0
- acetamido: CC(=O)NC(N)C(=O)NC[N+](=O)[O-]; CC(=O)NC([NH])C(=O)NC[N+](=O)[O-] + [H]; 436.8

- formyl: O=CCNC(=O)NCC(=O)O; O=C[CH]NC(=O)NCC(=O)O + [H]; 328.7
- vinyl: C=CCNC(=O)NCC(=O)O; C=C[CH]NC(=O)NCC(=O)O + [H]; 330.3
- ethynyl: C#CCNC(=O)NCC(=O)O; C#C[CH]NC(=O)NCC(=O)O + [H]; 343.3
- carbamoyl: NC(=O)CNC(=O)NCC(=O)O; NC(=O)[CH]NC(=O)NCC(=O)O + [H]; 353.4
- carboxy: O=C(O)CNC(=O)NCC(=O)O; O=C(O)[CH]NC(=O)NCC(=O)O + [H]; 354.3
- cyano: N#CCNC(=O)NCC(=O)O; N#C[CH]NC(=O)NCC(=O)O + [H]; 363.9
- nitro: O=C(O)CNC(=O)NC[N+](=O)[O-]; O=C(O)CNC(=O)N[CH][N+](=O)[O-] + [H]; 377.4
- methylthio: CSCNC(=O)NCC(=O)O; CS[CH]NC(=O)NCC(=O)O + [H]; 385.8
- mercapto: O=C(O)CNC(=O)NCS; O=C(O)CNC(=O)N[CH]S + [H]; 386.2
- methylsulfonyl: CS(=O)(=O)CNC(=O)NCC(=O)O; CS(=O)(=O)[CH]NC(=O)NCC(=O)O + [H]; 390.7
- aminomethyl: NCCNC(=O)NCC(=O)O; NC[CH]NC(=O)NCC(=O)O + [H]; 391.9
- hydroxymethyl: O=C(O)CNC(=O)NCCO; O=C(O)CNC(=O)N[CH]CO + [H]; 392.7
- hydroxy: O=C(O)CNC(=O)NCO; O=C(O)CNC(=O)N[CH]O + [H]; 398.3
- trifluoromethyl: O=C(O)CNC(=O)NCC(F)(F)F; O=C(O)CNC(=O)N[CH]C(F)(F)F + [H]; 399.2
- tert-butyl: CC(C)(C)CNC(=O)NCC(=O)O; CC(C)(C)[CH]NC(=O)NCC(=O)O + [H]; 399.5
- benzyl: O=C(O)CNC(=O)NCCc1ccccc1; O=C(O)CNC(=O)N[CH]Cc1ccccc1 + [H]; 399.8
- bromo: O=C(O)CNC(=O)NCBr; O=C(O)CNC(=O)N[CH]Br + [H]; 402.6
- methoxy: COCNC(=O)NCC(=O)O; CO[CH]NC(=O)NCC(=O)O + [H]; 406.9
- acetoxy: CC(=O)OCNC(=O)NCC(=O)O; CC(=O)O[CH]NC(=O)NCC(=O)O + [H]; 413.0
- fluoro: O=C(O)CNC(=O)NCF; O=C(O)CNC(=O)N[CH]F + [H]; 417.0

Deprotonation enthalpy

substituent: molecule; product; deprotonation enthalpy (kJ/mol)
- formyl: O=CC(O)C(=O)OCBr; O=C[C-](O)C(=O)OCBr; 1369.7
- carbamoyl: NC(=O)C(O)C(=O)OCBr; NC(=O)[C-](O)C(=O)OCBr; 1402.9
- trifluoromethyl: O=C(OCBr)C(O)C(F)(F)F; O=C(OCBr)[C-](O)C(F)(F)F; 1435.1
- phenyl: O=C(OCBr)C(O)c1ccccc1; O=C(OCBr)[C-](O)c1ccccc1; 1435.9
- vinyl: C=CC(O)C(=O)OCBr; C=C[C-](O)C(=O)OCBr; 1439.0
- mercapto: O=C(OCBr)C(O)S; O=C(OCBr)[C-](O)S; 1457.4
- methylthio: CSC(O)C(=O)OCBr; CS[C-](O)C(=O)OCBr; 1457.6
- hydroxymethyl: O=C(OCBr)C(O)CO; O=C(OCBr)[C-](O)CO; 1474.3
- benzyl: O=C(OCBr)C(O)Cc1ccccc1; O=C(OCBr)[C-](O)Cc1ccccc1; 1476.3
- chloro: O=C(OCBr)C(O)Cl; O=C(OCBr)[C-](O)Cl; 1480.5
- bromo: O=C(OCBr)C(O)Br; O=C(OCBr)[C-](O)Br; 1481.9
- cyclopropyl: O=C(OCBr)C(O)C1CC1; O=C(OCBr)[C-](O)C1CC1; 1484.5
- H: O=C(CO)OCBr; O=C([CH-]O)OCBr; 1489.7
- ethyl: CCC(O)C(=O)OCBr; CC[C-](O)C(=O)OCBr; 1489.8
- methyl: CC(O)C(=O)OCBr; C[C-](O)C(=O)OCBr; 1491.5
- isopropyl: CC(C)C(O)C(=O)OCBr; CC(C)[C-](O)C(=O)OCBr; 1492.1
- tert-butyl: CC(C)(C)C(O)C(=O)OCBr; CC(C)(C)[C-](O)C(=O)OCBr; 1495.2
- dimethylamino: CN(C)C(O)C(=O)OCBr; CN(C)[C-](O)C(=O)OCBr; 1500.5
- amino: NC(O)C(=O)OCBr; N[C-](O)C(=O)OCBr; 1502.3
- methoxy: COC(O)C(=O)OCBr; CO[C-](O)C(=O)OCBr; 1505.1